## Computed bond dissociation enthalpies (gas phase, 298.15 K, some bonds left out, ±0.6 kcal/mol)

### O=CC(Cc1ccccc1)c1cccs1

bond: radicals formed, bond dissociation enthalpy (kcal/mol)
C-H: O=CC(Cc1ccccc1)c1cc[c]s1 + [H], 117.7
C-H: O=CC(Cc1ccccc1)c1[c]ccs1 + [H], 115.8
C-H: O=CC(Cc1ccccc1)c1c[c]cs1 + [H], 115.6
C-H: O=CC(Cc1cc[c]cc1)c1cccs1 + [H], 112.9
C-H: O=CC(Cc1c[c]ccc1)c1cccs1 + [H], 112.5
C-H: O=CC(Cc1[c]cccc1)c1cccs1 + [H], 112.4
C-C: [CH2]C(C=O)c1cccs1 + [c]1ccccc1, 104.4
C-C: O=C[CH]Cc1ccccc1 + [c]1cccs1, 98.2
C-H: O=[C]C(Cc1ccccc1)c1cccs1 + [H], 90.1
C-H: O=CC([CH]c1ccccc1)c1cccs1 + [H], 89.3
C-H: O=C[C](Cc1ccccc1)c1cccs1 + [H], 77.3
C-C: [CH]=O + [CH](Cc1ccccc1)c1cccs1, 68.4
C-C: O=C[CH]c1cccs1 + [CH2]c1ccccc1, 57.1

### CC(C)COC(=O)C(N)S(C)(=O)=O

C-H: [CH2]S(=O)(=O)C(N)C(=O)OCC(C)C + [H], 104.5
N-H: CC(C)COC(=O)C([NH])S(C)(=O)=O + [H], 103.9
C-O: CC(C)C[O] + CS(=O)(=O)C(N)[C]=O, 103.0
C-H: [CH2]C(C)COC(=O)C(N)S(C)(=O)=O + [H], 102.4
C-H: CC(C)[CH]OC(=O)C(N)S(C)(=O)=O + [H], 99.6
C-H: C[C](C)COC(=O)C(N)S(C)(=O)=O + [H], 97.5
C-O: [CH2]C(C)C + CS(=O)(=O)C(N)C([O])=O, 94.5
C-C: C[CH]C + [CH2]OC(=O)C(N)S(C)(=O)=O, 90.5
C-C: [CH3] + C[CH]COC(=O)C(N)S(C)(=O)=O, 88.9
C-N: CC(C)COC(=O)[CH]S(C)(=O)=O + [NH2], 88.0
C-C: CC(C)CO[C]=O + CS(=O)(=O)[CH]N, 81.8
C-H: CC(C)COC(=O)[C](N)S(C)(=O)=O + [H], 81.3
C-S: CC(C)COC(=O)[CH]N + C[S](=O)=O, 52.5

### CS(=O)(=O)C1CCCC(c2ccccc2)C1

C-H: CS(=O)(=O)C1CCCC(c2cc[c]cc2)C1 + [H], 113.0
C-H: CS(=O)(=O)C1CCCC(c2c[c]ccc2)C1 + [H], 112.6
C-H: CS(=O)(=O)C1CCCC(c2[c]cccc2)C1 + [H], 112.3
C-H: [CH2]S(=O)(=O)C1CCCC(c2ccccc2)C1 + [H], 104.3
C-C: CS(=O)(=O)C1C[CH]CCC1 + [c]1ccccc1, 102.1
C-H: CS(=O)(=O)C1[CH]C(c2ccccc2)CCC1 + [H], 99.5
C-H: CS(=O)(=O)C1CC[CH]C(c2ccccc2)C1 + [H], 99.4
C-H: CS(=O)(=O)C1C[CH]CC(c2ccccc2)C1 + [H], 99.2
C-H: CS(=O)(=O)C1[CH]CCC(c2ccccc2)C1 + [H], 98.3
C-H: CS(=O)(=O)[C]1CCCC(c2ccccc2)C1 + [H], 97.0
C-H: CS(=O)(=O)C1CCC[C](c2ccccc2)C1 + [H], 88.9
C-S: C[S](=O)=O + [CH]1CCCC(c2ccccc2)C1, 72.4
C-S: [CH3] + O=[S](=O)C1CCCC(c2ccccc2)C1, 71.1

### CN(C)COC(=O)NC[N+](=O)[O-]

N-H: CN(C)COC(=O)[N]C[N+](=O)[O-] + [H], 111.5
C-O: CN(C)C[O] + O=[C]NC[N+](=O)[O-], 102.8
C-N: CN(C)CO[C]=O + [NH]C[N+](=O)[O-], 99.9
C-N: CN(C)COC([NH])=O + [CH2][N+](=O)[O-], 97.4
C-H: CN(C)[CH]OC(=O)NC[N+](=O)[O-] + [H], 97.3
C-H: [CH2]N(C)COC(=O)NC[N+](=O)[O-] + [H], 94.7
C-O: [CH2]N(C)C + [O]C(=O)NC[N+](=O)[O-], 89.0
C-H: CN(C)COC(=O)N[CH][N+](=O)[O-] + [H], 88.7
C-N: C[N]C + [CH2]OC(=O)NC[N+](=O)[O-], 85.0
C-N: [CH3] + C[N]COC(=O)NC[N+](=O)[O-], 82.7
C-N: [CH2]NC(=O)OCN(C)C + O=[N+][O-], 57.0

### CC(=O)NC1CCCCC1

N-H: CC(=O)[N]C1CCCCC1 + [H], 107.2
C-H: CC(=O)NC1[CH]CCCC1 + [H], 99.5
C-H: CC(=O)NC1CC[CH]CC1 + [H], 99.2
C-H: CC(=O)NC1C[CH]CCC1 + [H], 99.1
C-H: [CH2]C(=O)NC1CCCCC1 + [H], 98.4
C-N: C[C]=O + [NH]C1CCCCC1, 96.9
C-N: CC([NH])=O + [CH]1CCCCC1, 96.7
C-H: CC(=O)N[C]1CCCCC1 + [H], 95.3
C-C: [CH3] + O=[C]NC1CCCCC1, 87.9

### c1nc(C2CC2)cs1

C-H: [c]1scnc1C1CC1 + [H], 118.4
C-C: [c]1cscn1 + [CH]1CC1, 115.0
C-H: [c]1nc(C2CC2)cs1 + [H], 109.5
C-H: [CH]1CC1c1cscn1 + [H], 108.4
C-H: c1nc([C]2CC2)cs1 + [H], 98.9